# Calculated conformers (gas phase, atoms numbered as in the SMILES, hydrogens last, ±0.004 eV)

## C/C(=C\Br)OC(F)(F)F

conformer: shape | energy above the lowest (eV)
1: C1-C2-O5-C6 -180°; C2-O5-C6-F7 -180° | 0.000
2: C1-C2-O5-C6 56°; C2-O5-C6-F7 45° | 0.005

## C/C(=C\Br)Oc1ccccc1

1: C1-C2-O5-C6 180°; C2-O5-C6-C7 -92° | 0.000
2: C1-C2-O5-C6 70°; C2-O5-C6-C7 23° | 0.023

## C/C(=C/Br)P(C)C

1: C1-C2-P5-C6 96° | 0.000
2: C1-C2-P5-C6 128° | 0.132